## Computed bonds broken and formed (isolated molecules, 298.15 K, bond dissociation enthalpies in kcal/mol, ±0.5 kcal/mol)

O=C(Br)C[SiH3] + methane, C -> C[SiH3] + CC(=O)Br; broken Si-C in O=C(Br)C[SiH3] 83.5, C-H in methane, C 104.7; formed Si-C in C[SiH3] 88.8, C-H in CC(=O)Br 97.9; ΔH 188.2 - 186.7 = 1.5 kcal/mol

C#CCCC(=O)C(C)=O + chlorine, ClCl -> C#CCC(Cl)C(=O)C(C)=O + hydrogen chloride, Cl; broken C-H in C#CCCC(=O)C(C)=O 91.5, Cl-Cl in chlorine, ClCl 57.8; formed C-Cl in C#CCC(Cl)C(=O)C(C)=O 72.5, H-Cl in hydrogen chloride, Cl 103.0; ΔH 149.3 - 175.5 = -26.2 kcal/mol

CC(=O)C(=O)CBr + bromine, BrBr -> BrCBr + CC(=O)C(=O)Br; broken C-C in CC(=O)C(=O)CBr 80.6, Br-Br in bromine, BrBr 46.0; formed C-Br in BrCBr 65.5, C-Br in CC(=O)C(=O)Br 65.5; ΔH 126.6 - 131.0 = -4.4 kcal/mol